## Conformers (calculated, isolated molecules, atoms numbered as in the SMILES, hydrogens last, ±0.004 eV)

### Cc1ccc(CC(=O)OCC#N)cc1

conformer  shape                                                                       energy above the lowest (eV)
1          C4-C5-C6-C7 -81°; C5-C6-C7-O8 96°; C6-C7-O9-C10 175°; C7-O9-C10-C11 -179°   0.000
2          C4-C5-C6-C7 -81°; C5-C6-C7-O8 100°; C6-C7-O9-C10 175°; C7-O9-C10-C11 -176°  0.001
3          C4-C5-C6-C7 99°; C5-C6-C7-O8 100°; C6-C7-O9-C10 177°; C7-O9-C10-C11 82°     0.003
4          C4-C5-C6-C7 -78°; C5-C6-C7-O8 96°; C6-C7-O9-C10 176°; C7-O9-C10-C11 81°     0.003
5          C4-C5-C6-C7 -76°; C5-C6-C7-O8 100°; C6-C7-O9-C10 174°; C7-O9-C10-C11 -77°   0.005

### Cc1ccc(CC(=O)OCC(=O)O)cc1

conformer  shape                                                                                          energy above the lowest (eV)
1          C4-C5-C6-C7 100°; C5-C6-C7-O8 95°; C6-C7-O9-C10 179°; C7-O9-C10-C11 74°; O9-C10-C11-O12 6°     0.000
2          C4-C5-C6-C7 99°; C5-C6-C7-O8 97°; C6-C7-O9-C10 -180°; C7-O9-C10-C11 75°; O9-C10-C11-O12 4°     0.001
3          C4-C5-C6-C7 97°; C5-C6-C7-O8 1°; C6-C7-O9-C10 -175°; C7-O9-C10-C11 73°; O9-C10-C11-O12 5°      0.016
4          C4-C5-C6-C7 62°; C5-C6-C7-O8 -99°; C6-C7-O9-C10 -174°; C7-O9-C10-C11 72°; O9-C10-C11-O12 4°    0.017
5          C4-C5-C6-C7 -57°; C5-C6-C7-O8 142°; C6-C7-O9-C10 177°; C7-O9-C10-C11 -73°; O9-C10-C11-O12 -4°  0.023

### Cc1ccc(CC(=O)OCC(F)(F)F)cc1

conformer  shape                                                                                          energy above the lowest (eV)
1          C4-C5-C6-C7 87°; C5-C6-C7-O8 94°; C6-C7-O9-C10 174°; C7-O9-C10-C11 179°; O9-C10-C11-F12 59°    0.000
2          C4-C5-C6-C7 91°; C5-C6-C7-O8 101°; C6-C7-O9-C10 176°; C7-O9-C10-C11 179°; O9-C10-C11-F12 61°   0.000
3          C4-C5-C6-C7 98°; C5-C6-C7-O8 97°; C6-C7-O9-C10 177°; C7-O9-C10-C11 -180°; O9-C10-C11-F12 -59°  0.002
4          C4-C5-C6-C7 102°; C5-C6-C7-O8 88°; C6-C7-O9-C10 178°; C7-O9-C10-C11 104°; O9-C10-C11-F12 61°   0.013
5          C4-C5-C6-C7 89°; C5-C6-C7-O8 -3°; C6-C7-O9-C10 179°; C7-O9-C10-C11 180°; O9-C10-C11-F12 180°   0.033